# Geometry, computed (isolated molecules, Å, at the energy minimum)

21
C6H10O5
H -0.52 0.11 3.11
H 0.09 -1.54 0.20
H -2.23 0.44 0.14
O 2.15 -0.36 -0.25
O -0.53 0.83 1.16
C 0.46 0.72 -1.60
O 2.32 1.83 -0.69
C -0.40 -0.52 -1.58
H 3.12 1.69 -0.18
H 0.79 -0.52 2.07
H 0.83 1.17 2.62
H -1.80 -2.26 -1.45
O -1.75 -2.17 -0.49
H 0.74 0.93 -2.63
H -0.12 1.57 -1.23
C 1.71 0.63 -0.77
C -1.46 -0.12 0.67
O -0.82 -0.99 -2.62
H -1.93 -0.67 1.49
C -0.82 -1.14 -0.26
C 0.18 0.36 2.30

Structure: COC[C@@H](O)C(=O)CC(=O)O